Bonds broken and formed (computed, gas phase, 298.15 K, bond dissociation enthalpies in kJ/mol, from a machine-learned potential, ±1.6 kJ/mol)

C[SiH2]C + S (hydrogen sulfide) → C[SiH2]S + C (methane)
Broken: Si-C in C[SiH2]C 378.3, S-H in S (hydrogen sulfide) 380.5
Formed: Si-S in C[SiH2]S 380.6, C-H in C (methane) 438.0
ΔH = 758.8 - 818.6 = -59.8 kJ/mol